# Calculated isomers (isolated molecules, 298.15 K)

## C7H15FO (±0.4 kcal/mol)

isomer: enthalpy above the lowest of these (kcal/mol)
CC(C)(C)C[C@H](O)CF: 0.5
CC(C)(C)[C@H](O)CCF: 0.0

## C13H17N3 (±0.7 kcal/mol)

C(#C[C@H]1CCc2[nH]nnc2C1)C1CCCC1: 58.1
C[C@H](c1ccc2n[nH]nc2c1)C1CCCC1: 20.7
N#C[C@](N)(CC1CCC1)c1ccc(N)cc1: 24.4
CC(C)(C)c1cnc(Cc2cccnc2)[nH]1: 0.0
CN(C)c1ccc2ccc(N(C)C)nc2c1: 13.3
[N-]=[N+]=N[C@H]1CCC[C@@H](Cc2ccccc2)C1: 35.5
CC(C)(C)c1cc(-c2ccc(N)cc2)[nH]n1: 3.2

## C6H12NO2P (±0.2 kcal/mol)

CP(C)[C@H]1C[N@@]1CC(=O)O: 1.1
CP(C)[C@H]1C[N@]1CC(=O)O: 0.0

## C10H8BrN3O (±0.2 kcal/mol)

C#Cc1ncccc1/C(N)=C(Br)\C=N\O: 0.0
C#Cc1ncccc1/C(N)=C(Br)\C=N/O: 2.8
C#Cc1ncccc1/C(N)=C(Br)/C=N/O: 0.6
C#Cc1ncccc1/C(N)=C(Br)/C=N\O: 3.9

## C5H10F2NOP (±0.2 kcal/mol)

CP(C)/C(CC(F)F)=N/O: 0.0
CP(C)/C(CC(F)F)=N\O: 1.9

## C13H19ClNO5PS (±0.3 kcal/mol)

CC(=O)[C@H](P(C)C)S(=O)(=O)[C@@H]1CC[C@H](C#N)C[C@]1(Cl)C(=O)O: 0.0
CC(=O)[C@H](P(C)C)S(=O)(=O)[C@H]1CC[C@H](C#N)C[C@]1(Cl)C(=O)O: 3.4
CC(=O)[C@H](P(C)C)S(=O)(=O)[C@H]1CC[C@@H](C#N)C[C@@]1(Cl)C(=O)O: 4.8
CC(=O)[C@H](P(C)C)S(=O)(=O)[C@H]1CC[C@H](C#N)C[C@@]1(Cl)C(=O)O: 4.5

## C13H14O (±0.6 kcal/mol)

C=CCC(=C)/C=C/Oc1ccccc1: 33.5
CC[C@H](c1ccccc1)c1ccco1: 0.0

## C15H19NO2 (±0.3 kcal/mol)

C[C@H](COC(=O)c1cccnc1)[C@H]1C[C@@H]2C[C@@H]2C1: 0.0
C[C@H](COC(=O)c1cccnc1)[C@@H]1C[C@@H]2C[C@@H]2C1: 3.2